Proton affinities (calculated, isolated molecules, 298.15 K, from a machine-learned potential, ±2 kJ/mol)

C=C(C#CC)C=CN

| ion formed | atom | proton affinity (kJ/mol) |
| --- | --- | --- |
| C=C(C#CC)C=C[NH3+] | N | 902.3 |

C=C(C)C(=C)C=CC(=O)OC

| ion formed | atom | proton affinity (kJ/mol) |
| --- | --- | --- |
| C=C(C)C(=C)C=CC(=[OH+])OC | O | 866.2 |

C=C(C)C(=C)C=CC(N)=O

| ion formed | atom | proton affinity (kJ/mol) |
| --- | --- | --- |
| C=C(C)C(=C)C=CC(N)=[OH+] | O | 898.4 |